Geometry, computed (gas phase, Å, at the energy minimum)

21
C5H12ClN3
H 0.39 1.04 -2.13
H 1.03 -2.41 0.48
H -0.84 -2.25 2.11
N -1.41 -2.11 1.29
H -2.29 -1.73 1.60
C 0.47 -1.84 -0.28
H -1.46 -0.92 -0.40
H -0.72 2.84 -0.08
H 0.18 -2.52 -1.07
C -0.15 2.66 -0.99
N -0.05 1.23 -1.23
H 1.57 1.16 0.14
C 0.75 0.54 -0.23
C -0.18 0.11 0.91
H -0.69 3.12 -1.81
H 2.24 -0.82 -0.57
Cl 0.78 -0.17 2.40
H 0.82 3.15 -0.88
N 1.26 -0.71 -0.79
C -0.75 -1.21 0.38
H -0.94 0.85 1.16

Structure: CN[C@@H]1NC[C@@H](N)[C@H]1Cl

21
C5H12ClN3
H -0.39 2.92 1.31
N 1.00 1.41 0.92
H -0.35 -3.24 0.03
C -1.61 -0.83 -0.14
H -1.97 -1.54 0.61
H 0.31 -3.26 -1.46
H 1.02 -1.20 0.68
C 0.76 -0.74 -0.27
H -2.45 -0.62 -0.81
C -0.43 -1.44 -0.92
N -0.46 -2.89 -0.91
H -0.47 -1.12 -1.96
H -1.00 0.25 1.50
N -1.12 0.41 0.51
H 0.11 1.17 -0.99
C 0.22 0.66 -0.03
C 0.64 2.82 0.95
H 1.98 1.32 0.66
H 1.29 3.34 1.65
H 0.70 3.31 -0.03
Cl 2.22 -0.77 -1.29

Structure: CN[C@@H]1NC[C@H](N)[C@H]1Cl

39
C10H25N2PSi
C -1.08 -1.80 -0.66
H 1.47 -1.67 -1.14
C -0.50 2.26 1.65
H -2.21 1.37 -1.04
H -0.78 -2.85 -0.56
H -0.79 -0.33 3.45
H -1.05 1.85 -2.29
H 0.29 2.10 2.39
H 2.26 0.57 -1.85
C -0.61 -0.98 0.57
H -0.75 3.32 1.65
H 1.74 2.77 -1.59
H -2.41 -2.10 2.57
N -0.42 -1.25 -1.85
H 1.26 3.88 -0.30
C 0.12 -0.92 3.31
Si 0.05 1.74 -0.07
H -1.38 1.71 1.98
H 2.40 2.58 0.05
C -1.65 -2.86 2.37
H 2.48 0.09 -4.13
H 1.42 -0.15 0.68
H -1.53 -3.48 3.26
C 0.54 -0.09 0.02
H 0.32 -1.48 4.23
H -1.44 -0.37 0.96
N 1.48 0.11 -2.29
C -1.36 2.02 -1.26
C 0.86 -0.77 -1.33
P -0.04 -2.11 1.91
C 1.95 -0.61 -3.48
H 1.10 -1.01 -4.01
H 2.63 -1.44 -3.23
C 1.50 2.83 -0.52
H -1.71 3.05 -1.18
H 0.96 -0.25 3.14
H -2.00 -3.50 1.56
H -2.16 -1.79 -0.79
H -0.93 -0.43 -2.16

Structure: CN[C@@H]1NC[C@@H](P(C)C)[C@@H]1[Si](C)(C)C